Tautomers, computed (isolated molecules, 298.15 K, from a machine-learned potential, ±0.02 eV)

tautomer A,tautomer B,ΔH (A to B) (eV),ΔG (A to B) (eV)
CCCC(=O)c1cccc(N)c1,CCC=C(O)c1cccc(N)c1,0.515,0.512